One bond to hydrogen stretched or pressed, calculated positions (bohr) and forces (hartree/bohr, ±0.00018). Atoms in the order of the SMILES, hydrogens last

molecule	bond	relaxed length (bohr)	length (bohr)	force on H, away from its neighbour (hartree/bohr)	energy above the relaxed shape (hartree)
C=C[C@@H](C[C@H](C=C)P(C)C)C(N)=O	C7–H22	2.046	2.660	-0.0916	0.0380

C=C[C@@H](C[C@H](C=C)P(C)C)C(N)=O:

atom	x (bohr)	y (bohr)	z (bohr)	Fx (hartree/bohr)	Fy (hartree/bohr)	Fz (hartree/bohr)
C1	0.113	4.997	3.388	-0.0001	-0.0001	0.0002
C2	-0.607	2.626	3.844	0.0004	0.0002	0.0003
C3	-2.343	1.134	2.177	0.0002	-0.0002	-0.0002
C4	-1.082	-1.295	1.242	-0.0007	0.0003	0.0007
C5	1.180	-0.774	-0.481	-0.0001	-0.0012	0.0002
C6	0.407	0.632	-2.799	0.0086	0.0040	0.0050
C7	1.592	2.653	-3.735	0.0614	0.0278	0.0370
P8	2.841	-3.821	-1.137	0.0002	0.0001	-0.0002
C9	5.498	-2.684	-3.052	0.0000	0.0003	0.0006
C10	0.867	-5.166	-3.662	0.0002	0.0002	0.0002
C11	-4.873	0.515	3.439	0.0002	-0.0007	-0.0008
N12	-5.695	2.246	5.139	-0.0010	0.0006	0.0010
O13	-6.093	-1.357	2.900	0.0000	0.0001	-0.0001
H14	-0.548	5.999	1.732	0.0000	0.0000	-0.0002
H15	1.393	5.980	4.638	0.0000	0.0000	0.0001
H16	0.113	1.654	5.502	-0.0001	0.0000	-0.0001
H17	-2.824	2.304	0.538	-0.0001	0.0001	0.0001
H18	-0.477	-2.417	2.867	0.0001	-0.0001	-0.0003
H19	-2.501	-2.412	0.251	-0.0002	-0.0002	0.0000
H20	2.583	0.348	0.548	-0.0003	0.0004	-0.0008
H21	-1.244	-0.091	-3.781	0.0000	0.0012	-0.0014
H22	3.726	3.681	-2.524	-0.0736	-0.0356	-0.0414
H23	0.950	3.563	-5.447	0.0046	0.0036	0.0010
H24	6.806	-1.630	-1.858	-0.0004	-0.0001	-0.0004
H25	6.507	-4.311	-3.808	0.0001	-0.0004	-0.0002
H26	4.883	-1.482	-4.608	0.0001	0.0001	0.0001
H27	0.747	-3.940	-5.314	0.0000	0.0000	0.0000
H28	-1.029	-5.537	-2.950	-0.0003	-0.0002	0.0001
H29	1.683	-6.967	-4.233	0.0002	-0.0001	-0.0001
H30	-4.677	3.791	5.542	0.0000	0.0000	-0.0001
H31	-7.405	1.996	5.922	0.0007	0.0000	-0.0003